**Calculated enthalpies of homolysis (gas phase, 298.15 K, machine-learned potential, ±3 kJ/mol)**

CC(=O)CC=Cc1cccc(C(C)C)c1:

bond: radicals formed, enthalpy of homolysis (kJ/mol)
- C-C: [CH]=CCC(C)=O + CC(C)c1c[c]ccc1, 487
- C-H: CC(=O)CC=Cc1c[c]cc(C(C)C)c1 + [H], 471
- C-H: CC(=O)CC=Cc1[c]ccc(C(C)C)c1 + [H], 470
- C-H: CC(=O)CC=Cc1cc[c]c(C(C)C)c1 + [H], 470
- C-H: CC(=O)CC=Cc1[c]c(C(C)C)ccc1 + [H], 462
- C-H: CC(=O)C[C]=Cc1cccc(C(C)C)c1 + [H], 453
- C-H: CC(=O)CC=[C]c1cccc(C(C)C)c1 + [H], 435
- C-H: [CH2]C(C)c1cccc(C=CCC(C)=O)c1 + [H], 425
- C-C: CC(=O)CC=Cc1c[c]ccc1 + C[CH]C, 421
- C-H: [CH2]C(=O)CC=Cc1cccc(C(C)C)c1 + [H], 402
- C-C: [CH2]C(C)=O + [CH]=Cc1cccc(C(C)C)c1, 397
- C-H: C[C](C)c1cccc(C=CCC(C)=O)c1 + [H], 363
- C-C: [CH3] + CC(C)c1cccc(C=CC[C]=O)c1, 352
- C-C: C[CH]c1cccc(C=CCC(C)=O)c1 + [CH3], 320
- C-H: CC(=O)[CH]C=Cc1cccc(C(C)C)c1 + [H], 318
- C-C: C[C]=O + [CH2]C=Cc1cccc(C(C)C)c1, 268

CC(=O)CC=Cc1cccc(C(F)(F)F)c1:

- C-F: CC(=O)CC=Cc1cccc([C](F)F)c1 + [F], 499
- C-C: [CH]=CCC(C)=O + FC(F)(F)c1c[c]ccc1, 491
- C-H: CC(=O)CC=Cc1cc[c]c(C(F)(F)F)c1 + [H], 479
- C-H: CC(=O)CC=Cc1[c]c(C(F)(F)F)ccc1 + [H], 478
- C-H: CC(=O)CC=Cc1c[c]cc(C(F)(F)F)c1 + [H], 474
- C-H: CC(=O)CC=Cc1[c]ccc(C(F)(F)F)c1 + [H], 472
- C-C: CC(=O)CC=Cc1c[c]ccc1 + F[C](F)F, 463
- C-H: CC(=O)C[C]=Cc1cccc(C(F)(F)F)c1 + [H], 454
- C-H: CC(=O)CC=[C]c1cccc(C(F)(F)F)c1 + [H], 437
- C-H: [CH2]C(=O)CC=Cc1cccc(C(F)(F)F)c1 + [H], 404
- C-C: [CH2]C(C)=O + [CH]=Cc1cccc(C(F)(F)F)c1, 399
- C-C: [CH3] + O=[C]CC=Cc1cccc(C(F)(F)F)c1, 355
- C-H: CC(=O)[CH]C=Cc1cccc(C(F)(F)F)c1 + [H], 321
- C-C: C[C]=O + [CH2]C=Cc1cccc(C(F)(F)F)c1, 269

CC(=O)CC=Cc1cccc(C=O)c1:

- C-C: [CH]=CCC(C)=O + O=Cc1c[c]ccc1, 490
- C-H: CC(=O)CC=Cc1cc[c]c(C=O)c1 + [H], 476
- C-H: CC(=O)CC=Cc1[c]c(C=O)ccc1 + [H], 474
- C-H: CC(=O)CC=Cc1c[c]cc(C=O)c1 + [H], 473
- C-H: CC(=O)CC=Cc1[c]ccc(C=O)c1 + [H], 470
- C-H: CC(=O)C[C]=Cc1cccc(C=O)c1 + [H], 455
- C-H: CC(=O)CC=[C]c1cccc(C=O)c1 + [H], 437
- C-C: CC(=O)CC=Cc1c[c]ccc1 + [CH]=O, 415
- C-H: [CH2]C(=O)CC=Cc1cccc(C=O)c1 + [H], 404
- C-C: [CH2]C(C)=O + [CH]=Cc1cccc(C=O)c1, 398
- C-H: CC(=O)CC=Cc1cccc([C]=O)c1 + [H], 381
- C-C: [CH3] + O=[C]CC=Cc1cccc(C=O)c1, 354
- C-H: CC(=O)[CH]C=Cc1cccc(C=O)c1 + [H], 322
- C-C: C[C]=O + [CH2]C=Cc1cccc(C=O)c1, 269

CC(=O)CC=Cc1cccc(Cl)c1:

- C-C: [CH]=CCC(C)=O + Clc1c[c]ccc1, 489
- C-H: CC(=O)CC=Cc1cc[c]c(Cl)c1 + [H], 480
- C-H: CC(=O)CC=Cc1[c]c(Cl)ccc1 + [H], 478
- C-H: CC(=O)CC=Cc1[c]ccc(Cl)c1 + [H], 473
- C-H: CC(=O)CC=Cc1c[c]cc(Cl)c1 + [H], 472
- C-H: CC(=O)C[C]=Cc1cccc(Cl)c1 + [H], 454
- C-H: CC(=O)CC=[C]c1cccc(Cl)c1 + [H], 437
- C-Cl: CC(=O)CC=Cc1c[c]ccc1 + [Cl], 406
- C-H: [CH2]C(=O)CC=Cc1cccc(Cl)c1 + [H], 403
- C-C: [CH2]C(C)=O + [CH]=Cc1cccc(Cl)c1, 398
- C-C: [CH3] + O=[C]CC=Cc1cccc(Cl)c1, 354
- C-H: CC(=O)[CH]C=Cc1cccc(Cl)c1 + [H], 320
- C-C: C[C]=O + [CH2]C=Cc1cccc(Cl)c1, 268

CC(=O)CC=Cc1cccc(N(C)C)c1:

- C-C: [CH]=CCC(C)=O + CN(C)c1c[c]ccc1, 487
- C-H: CC(=O)CC=Cc1[c]ccc(N(C)C)c1 + [H], 477
- C-H: CC(=O)CC=Cc1c[c]cc(N(C)C)c1 + [H], 470
- C-H: CC(=O)CC=Cc1cc[c]c(N(C)C)c1 + [H], 467
- C-H: CC(=O)CC=Cc1[c]c(N(C)C)ccc1 + [H], 461
- C-H: CC(=O)C[C]=Cc1cccc(N(C)C)c1 + [H], 452
- C-H: CC(=O)CC=[C]c1cccc(N(C)C)c1 + [H], 436
- C-H: [CH2]C(=O)CC=Cc1cccc(N(C)C)c1 + [H], 402
- C-C: [CH2]C(C)=O + [CH]=Cc1cccc(N(C)C)c1, 397
- C-N: CC(=O)CC=Cc1c[c]ccc1 + C[N]C, 395
- C-H: [CH2]N(C)c1cccc(C=CCC(C)=O)c1 + [H], 377
- C-C: [CH3] + CN(C)c1cccc(C=CC[C]=O)c1, 352
- C-H: CC(=O)[CH]C=Cc1cccc(N(C)C)c1 + [H], 317
- C-N: C[N]c1cccc(C=CCC(C)=O)c1 + [CH3], 294
- C-C: C[C]=O + [CH2]C=Cc1cccc(N(C)C)c1, 270

CC(=O)NCC=Cc1cccc(Br)c1:

- C-C: [CH]=CCNC(C)=O + Brc1c[c]ccc1, 489
- C-H: CC(=O)NCC=Cc1cc[c]c(Br)c1 + [H], 479
- C-H: CC(=O)NCC=Cc1[c]c(Br)ccc1 + [H], 478
- C-H: CC(=O)NCC=Cc1[c]ccc(Br)c1 + [H], 473
- C-H: CC(=O)NCC=Cc1c[c]cc(Br)c1 + [H], 472
- C-H: CC(=O)NC[C]=Cc1cccc(Br)c1 + [H], 459
- N-H: CC(=O)[N]CC=Cc1cccc(Br)c1 + [H], 452
- C-H: CC(=O)NCC=[C]c1cccc(Br)c1 + [H], 436
- C-H: [CH2]C(=O)NCC=Cc1cccc(Br)c1 + [H], 412
- C-N: C[C]=O + [NH]CC=Cc1cccc(Br)c1, 403
- C-C: [CH2]NC(C)=O + [CH]=Cc1cccc(Br)c1, 396
- C-C: [CH3] + O=[C]NCC=Cc1cccc(Br)c1, 370
- C-Br: CC(=O)NCC=Cc1c[c]ccc1 + [Br], 344
- C-N: CC([NH])=O + [CH2]C=Cc1cccc(Br)c1, 319
- C-H: CC(=O)N[CH]C=Cc1cccc(Br)c1 + [H], 316

CC(=O)NCC=Cc1cccc(C#N)c1:

- C-C: CC(=O)NCC=Cc1c[c]ccc1 + [C]#N, 559
- C-C: [CH]=CCNC(C)=O + N#Cc1c[c]ccc1, 491
- C-H: CC(=O)NCC=Cc1cc[c]c(C#N)c1 + [H], 481
- C-H: CC(=O)NCC=Cc1[c]c(C#N)ccc1 + [H], 478
- C-H: CC(=O)NCC=Cc1c[c]cc(C#N)c1 + [H], 474
- C-H: CC(=O)NCC=Cc1[c]ccc(C#N)c1 + [H], 472
- C-H: CC(=O)NC[C]=Cc1cccc(C#N)c1 + [H], 459
- N-H: CC(=O)[N]CC=Cc1cccc(C#N)c1 + [H], 454
- C-H: CC(=O)NCC=[C]c1cccc(C#N)c1 + [H], 436
- C-H: [CH2]C(=O)NCC=Cc1cccc(C#N)c1 + [H], 415
- C-N: C[C]=O + N#Cc1cccc(C=CC[NH])c1, 402
- C-C: [CH2]NC(C)=O + [CH]=Cc1cccc(C#N)c1, 396
- C-C: [CH3] + N#Cc1cccc(C=CCN[C]=O)c1, 371
- C-N: CC([NH])=O + [CH2]C=Cc1cccc(C#N)c1, 320
- C-H: CC(=O)N[CH]C=Cc1cccc(C#N)c1 + [H], 316

CC(=O)NCC=Cc1cccc(C(=O)O)c1:

- C-C: [CH]=CCNC(C)=O + O=C(O)c1c[c]ccc1, 490
- C-H: CC(=O)NCC=Cc1cc[c]c(C(=O)O)c1 + [H], 478
- C-H: CC(=O)NCC=Cc1c[c]cc(C(=O)O)c1 + [H], 473
- C-H: CC(=O)NCC=Cc1[c]ccc(C(=O)O)c1 + [H], 470
- C-H: CC(=O)NCC=Cc1[c]c(C(=O)O)ccc1 + [H], 467
- C-H: CC(=O)NC[C]=Cc1cccc(C(=O)O)c1 + [H], 460
- C-O: CC(=O)NCC=Cc1cccc([C]=O)c1 + [OH], 458
- O-H: CC(=O)NCC=Cc1cccc(C([O])=O)c1 + [H], 457
- N-H: CC(=O)[N]CC=Cc1cccc(C(=O)O)c1 + [H], 452
- C-C: CC(=O)NCC=Cc1c[c]ccc1 + O=[C]O, 447
- C-H: CC(=O)NCC=[C]c1cccc(C(=O)O)c1 + [H], 436
- C-H: [CH2]C(=O)NCC=Cc1cccc(C(=O)O)c1 + [H], 412
- C-N: C[C]=O + [NH]CC=Cc1cccc(C(=O)O)c1, 404
- C-C: [CH2]NC(C)=O + [CH]=Cc1cccc(C(=O)O)c1, 395
- C-C: [CH3] + O=[C]NCC=Cc1cccc(C(=O)O)c1, 370
- C-H: CC(=O)N[CH]C=Cc1cccc(C(=O)O)c1 + [H], 321
- C-N: CC([NH])=O + [CH2]C=Cc1cccc(C(=O)O)c1, 319